# Calculated isomers (gas phase, 298.15 K, ±0.3 kcal/mol)

## C15H18O3

| isomer | enthalpy above the lowest of these (kcal/mol) |
| --- | --- |
| COC(=O)[C@H]1CCC=C[C@@H]1c1ccc(OC)cc1 | 0.0 |
| COC(=O)[C@H]1CCC=C[C@H]1c1ccc(OC)cc1 | 0.8 |

## C13H23N3O5S

| isomer | enthalpy above the lowest of these (kcal/mol) |
| --- | --- |
| COC(=O)[C@H]1C[C@@H](NC(=O)NC2CCCC2)[C@@H](S(N)(=O)=O)C1 | 0.0 |
| COC(=O)[C@H]1C[C@H](S(N)(=O)=O)[C@@H](NC(=O)NC2CCCC2)C1 | 2.4 |
| COC(=O)[C@@H]1C[C@H](S(N)(=O)=O)[C@@H](NC(=O)NC2CCCC2)C1 | 4.0 |
| COC(=O)[C@H]1C[C@H](NC(=O)NC2CCCC2)[C@H](S(N)(=O)=O)C1 | 7.0 |

## C7H8O2

| isomer | enthalpy above the lowest of these (kcal/mol) |
| --- | --- |
| CC(=O)c1cocc1C | 0.0 |
| CCc1cc(=O)cco1 | 1.4 |
| CC(=O)C1C=COC=C1 | 17.2 |
| C=C/C=C(\O)C(=O)C=C | 21.2 |
| C1=CC([C@H]2CO2)C=CO1 | 45.4 |
| C#C/C=C/OC[C@H]1CO1 | 80.2 |

## C8H20O2Si

| isomer | enthalpy above the lowest of these (kcal/mol) |
| --- | --- |
| CCC[C@H](O)[C@@H](O)[Si](C)(C)C | 0.0 |
| CCC[C@H](O)[C@H](O)[Si](C)(C)C | 0.9 |